Calculated geometry of N[C@H](Br)C(=O)NCOc1ccccc1, C9H11BrN2O2 (gas phase, Å, at the energy minimum)

25
N[C@H](Br)C(=O)NCOc1ccccc1 C9H11BrN2O2
O 1.372 1.419 1.547
N 0.148 1.316 3.924
H -1.599 1.685 0.541
C -0.435 -2.402 -2.704
Br -1.164 -0.856 2.486
C 1.222 -2.036 -1.009
O -0.576 1.092 -1.785
C 0.867 -0.690 -0.930
H -0.348 2.973 -1.217
C -0.052 1.997 -0.845
H 2.006 -2.406 -0.364
H -0.946 -3.059 -3.394
C -0.629 1.088 2.794
H 1.104 1.021 3.784
C 0.581 -2.895 -1.889
C -0.146 -0.214 -1.753
C 0.156 1.443 1.542
H 1.032 1.944 -0.762
H -1.587 -0.666 -3.260
N -0.600 1.782 0.471
H -0.247 0.951 4.775
H -1.600 1.566 2.851
C -0.801 -1.067 -2.637
H 1.378 -0.050 -0.225
H 0.864 -3.936 -1.938

Rotational constants (GHz): 0.782, 0.356, 0.290